Proton affinities of CNS(=O)(=O)CC(=O)O (computed, gas phase, 298.15 K, ±0.5 kcal/mol):

ion formed	atom	proton affinity (kcal/mol)
CNS(=O)(=[OH+])CC(=O)O	O	195.1
CNS(=O)(=O)CC(O)=[OH+]	O	195.0